Calculated enthalpies of isomers (gas phase, 298.15 K)

C12H25BBrNO3 (±0.012 eV)

{"isomer": "CCN(O)[C@H]1CCC[C@H](B(O)O)[C@]1(Br)C(C)(C)C", "enthalpy_above_the_lowest_of_these_ev": 0.000}
{"isomer": "CCN(O)[C@H]1CCC[C@@H](B(O)O)[C@]1(Br)C(C)(C)C", "enthalpy_above_the_lowest_of_these_ev": 0.098}
{"isomer": "CCN(O)[C@H]1CCC[C@H](B(O)O)[C@@]1(Br)C(C)(C)C", "enthalpy_above_the_lowest_of_these_ev": 0.101}
{"isomer": "CCN(O)[C@H]1CCC[C@@H](B(O)O)[C@@]1(Br)C(C)(C)C", "enthalpy_above_the_lowest_of_these_ev": 0.110}

C14H28N4O2S2Si (±0.014 eV)

{"isomer": "CS[C@H]1ONCC[C@H](S[C@H](O)n2cnnc2C)[C@@H]1C[Si](C)(C)C", "enthalpy_above_the_lowest_of_these_ev": 0.000}
{"isomer": "CS[C@H]1ONCC[C@H](S[C@@H](O)n2cnnc2C)[C@@H]1C[Si](C)(C)C", "enthalpy_above_the_lowest_of_these_ev": 0.005}
{"isomer": "CS[C@H]1ONCC[C@@H](S[C@H](O)n2cnnc2C)[C@@H]1C[Si](C)(C)C", "enthalpy_above_the_lowest_of_these_ev": 0.033}
{"isomer": "CS[C@H]1ONCC[C@H](S[C@@H](O)n2cnnc2C)[C@H]1C[Si](C)(C)C", "enthalpy_above_the_lowest_of_these_ev": 0.100}

C10H16O (±0.009 eV)

{"isomer": "O=C[C@H]1CCCC[C@@H]1C1CC1", "enthalpy_above_the_lowest_of_these_ev": 0.000}
{"isomer": "O=C[C@H]1CCCC[C@H]1C1CC1", "enthalpy_above_the_lowest_of_these_ev": 0.052}

C10H15NO2S2 (±0.011 eV)

{"isomer": "C1C[C@H]2CN[C@H](S[C@]34CC[C@H]3O4)S[C@H]2O1", "enthalpy_above_the_lowest_of_these_ev": 0.000}
{"isomer": "C1C[C@H]2CN[C@@H](S[C@]34CC[C@H]3O4)S[C@@H]2O1", "enthalpy_above_the_lowest_of_these_ev": 0.147}

C4H9BO3 (±0.008 eV)

{"isomer": "CCO/C=C/B(O)O", "enthalpy_above_the_lowest_of_these_ev": 0.000}
{"isomer": "CCO/C=C\\B(O)O", "enthalpy_above_the_lowest_of_these_ev": 0.001}

C8H18O (±0.018 eV)

{"isomer": "CC(C)(C)CCCCO", "enthalpy_above_the_lowest_of_these_ev": 0.000}
{"isomer": "CC(C)CCCCCO", "enthalpy_above_the_lowest_of_these_ev": 0.100}